Computed tautomeric equilibria (gas phase, 298.15 K, from a machine-learned potential, ±1.2 kJ/mol)

| tautomer A | tautomer B | ΔH (A to B) (kJ/mol) | ΔG (A to B) (kJ/mol) |
| --- | --- | --- | --- |
| CC(C)CC#CO | CC(C)CC=C=O | -124.4 | -119.7 |
| CC(=O)C=O | CC(O)=C=O | 87.2 | 87.6 |
| C=C(O)C=O | CC(O)=C=O | 75.7 | 70.9 |
| CCC(=C=O)C=[N+]([O-])O | CCC(=C=O)C[N+](=O)[O-] | -22.8 | -23.8 |